**Calculated reaction enthalpies from bond strengths (gas phase, 298.15 K, bond dissociation enthalpies in kJ/mol, ±2 kJ/mol)**

FC(F)(F)c1ccc(S)[nH]1 + F → FF + FC(F)c1ccc(S)[nH]1: ΔH 512 kJ/mol
  broken: F-C in FC(F)(F)c1ccc(S)[nH]1 499, F-H in F 570
  formed: F-F in FF 160, C-H in FC(F)c1ccc(S)[nH]1 397

FC(F)c1ccc(C2CCC2)[nH]1 + CCl → C + FC(F)(Cl)c1ccc(C2CCC2)[nH]1: ΔH -20 kJ/mol
  broken: H-C in FC(F)c1ccc(C2CCC2)[nH]1 397, C-Cl in CCl 350
  formed: H-C in C 438, C-Cl in FC(F)(Cl)c1ccc(C2CCC2)[nH]1 329